**Conformers, computed (isolated molecules, atoms numbered as in the SMILES, hydrogens last, from a machine-learned potential, ±0.4 kJ/mol)**

CCc1nc(C(=O)c2cc(SC)c(C)cc2N(C)OC(F)F)ns1

conformer: shape | energy above the lowest (kJ/mol)
1: C1-C2-C3-N4 161°; N4-C5-C6-O7 130°; C5-C6-C8-C9 147°; C9-C10-S11-C12 2°; C15-C16-N17-C18 94° | 0.00
2: C1-C2-C3-N4 66°; N4-C5-C6-O7 -50°; C5-C6-C8-C9 139°; C9-C10-S11-C12 1°; C15-C16-N17-C18 97° | 8.46
3: C1-C2-C3-N4 62°; N4-C5-C6-O7 -50°; C5-C6-C8-C9 139°; C9-C10-S11-C12 -73°; C15-C16-N17-C18 99° | 11.92
4: C1-C2-C3-N4 -64°; N4-C5-C6-O7 6°; C5-C6-C8-C9 61°; C9-C10-S11-C12 94°; C15-C16-N17-C18 -18° | 20.08

CCc1nc([C@@H](O)C=O)no1

1: C1-C2-C3-N4 109°; N4-C5-C6-O7 -63°; C5-C6-O7-H18 116°; C5-C6-C8-O9 -124°; hydrogen bond O7-H···O9 2.05 Å | 0.00
2: C1-C2-C3-N4 69°; N4-C5-C6-O7 -64°; C5-C6-O7-H18 116°; C5-C6-C8-O9 -123°; hydrogen bond O7-H···O9 2.05 Å | 0.55
3: C1-C2-C3-N4 -81°; N4-C5-C6-O7 -62°; C5-C6-O7-H18 116°; C5-C6-C8-O9 -123°; hydrogen bond O7-H···O9 2.05 Å | 0.62
4: C1-C2-C3-N4 109°; N4-C5-C6-O7 72°; C5-C6-O7-H18 120°; C5-C6-C8-O9 -125°; hydrogen bond O7-H···O9 2.03 Å | 3.76
5: C1-C2-C3-N4 -82°; N4-C5-C6-O7 73°; C5-C6-O7-H18 120°; C5-C6-C8-O9 -125°; hydrogen bond O7-H···O9 2.03 Å | 3.77

CCc1nc(C)nc(N)c1Cc1cccnc1OC(F)(F)F

1: C1-C2-C3-N4 89°; N7-C8-N9-H31 14°; C8-C10-C11-C12 79°; C10-C11-C12-C13 6°; N16-C17-O18-C19 1° | 0.00
2: C1-C2-C3-N4 88°; N7-C8-N9-H31 -15°; C8-C10-C11-C12 80°; C10-C11-C12-C13 6°; N16-C17-O18-C19 0° | 1.41
3: C1-C2-C3-N4 -87°; N7-C8-N9-H31 -160°; C8-C10-C11-C12 -76°; C10-C11-C12-C13 -46°; N16-C17-O18-C19 -2° | 2.28
4: C1-C2-C3-N4 -9°; N7-C8-N9-H31 154°; C8-C10-C11-C12 81°; C10-C11-C12-C13 13°; N16-C17-O18-C19 -3° | 2.75
5: C1-C2-C3-N4 87°; N7-C8-N9-H31 145°; C8-C10-C11-C12 111°; C10-C11-C12-C13 118°; N16-C17-O18-C19 -7° | 5.50